**Computed conformers (gas phase, atoms numbered as in the SMILES, hydrogens last, from a machine-learned potential, ±0.004 eV)**

**CC(C)(C)/C=C\[C@@H]1C[C@H]1CC(=O)O**

conformer  shape                                                                                                  ΔE (eV)
1          C1-C2-C5-C6 -179°; C5-C6-C7-C8 -150°; C8-C9-C10-C11 144°; C9-C10-C11-O12 -105°; C10-C11-O13-H31 -177°  0.000
2          C1-C2-C5-C6 131°; C5-C6-C7-C8 -169°; C8-C9-C10-C11 149°; C9-C10-C11-O12 -3°; C10-C11-O13-H31 180°      0.020
3          C1-C2-C5-C6 5°; C5-C6-C7-C8 -168°; C8-C9-C10-C11 151°; C9-C10-C11-O12 -1°; C10-C11-O13-H31 180°        0.020
4          C1-C2-C5-C6 125°; C5-C6-C7-C8 -157°; C8-C9-C10-C11 144°; C9-C10-C11-O12 -96°; C10-C11-O13-H31 -176°    0.020
5          C1-C2-C5-C6 -1°; C5-C6-C7-C8 -145°; C8-C9-C10-C11 -87°; C9-C10-C11-O12 -14°; C10-C11-O13-H31 178°      0.041

**C=Cc1ccnc([SiH3])n1**

conformer  shape              ΔE (eV)
1          C1-C2-C3-C4 -180°  0.000
2          C1-C2-C3-C4 2°     0.034

**CC/C=C(/OC(F)(F)F)C1CC1**

conformer  shape                                                                      ΔE (eV)
1          C1-C2-C3-C4 -107°; C3-C4-O5-C6 68°; C4-O5-C6-F7 167°; C3-C4-C10-C11 -149°  0.000
2          C1-C2-C3-C4 -117°; C3-C4-O5-C6 92°; C4-O5-C6-F7 -67°; C3-C4-C10-C11 121°   0.028
3          C1-C2-C3-C4 127°; C3-C4-O5-C6 94°; C4-O5-C6-F7 55°; C3-C4-C10-C11 118°     0.037
4          C1-C2-C3-C4 117°; C3-C4-O5-C6 -3°; C4-O5-C6-F7 -178°; C3-C4-C10-C11 -52°   0.053

**CC/C=C(\OC(F)(F)F)C1CC1**

conformer  shape                                                                     ΔE (eV)
1          C1-C2-C3-C4 119°; C3-C4-O5-C6 -119°; C4-O5-C6-F7 -76°; C3-C4-C10-C11 90°  0.000
2          C1-C2-C3-C4 117°; C3-C4-O5-C6 124°; C4-O5-C6-F7 76°; C3-C4-C10-C11 -18°   0.005
3          C1-C2-C3-C4 128°; C3-C4-O5-C6 95°; C4-O5-C6-F7 59°; C3-C4-C10-C11 98°     0.010
4          C1-C2-C3-C4 -13°; C3-C4-O5-C6 124°; C4-O5-C6-F7 -45°; C3-C4-C10-C11 -19°  0.113

**CC(=O)N[C@@H]1CCC[C@@H]2CC[C@@H]21**

conformer  shape                                 ΔE (eV)
1          C1-C2-N4-C5 175°; C2-N4-C5-C6 -80°    0.000
2          C1-C2-N4-C5 -176°; C2-N4-C5-C6 -157°  0.005
3          C1-C2-N4-C5 -11°; C2-N4-C5-C6 -86°    0.107
4          C1-C2-N4-C5 15°; C2-N4-C5-C6 -149°    0.112
5          C1-C2-N4-C5 -176°; C2-N4-C5-C6 -155°  0.134

**CC(=O)N[C@@H]1CCC[C@@H]2CC[C@H]21**

conformer  shape                                                                                                   ΔE (eV)
1          C1-C2-N4-C5 177°; C2-N4-C5-C6 -81°; N4 on C5 equatorial; C10 on C9 equatorial; C11 on C12 equatorial    0.000
2          C1-C2-N4-C5 -178°; C2-N4-C5-C6 -158°; N4 on C5 equatorial; C10 on C9 equatorial; C11 on C12 equatorial  0.001
3          C1-C2-N4-C5 178°; C2-N4-C5-C6 65°; N4 on C5 equatorial; C10 on C9 equatorial; C11 on C12 equatorial     0.064
4          C1-C2-N4-C5 12°; C2-N4-C5-C6 -153°; N4 on C5 equatorial; C10 on C9 equatorial; C11 on C12 equatorial    0.097
5          C1-C2-N4-C5 -9°; C2-N4-C5-C6 -89°; N4 on C5 equatorial; C10 on C9 equatorial; C11 on C12 equatorial     0.103